Electron affinities of radicals (calculated, isolated molecules, 298.15 K, machine-learned potential, ±0.4 kcal/mol):

radical: anion; electron affinity (kcal/mol)
O=C[C](O)CO: O=C[C-](O)CO; 41.1
[O]C(C=O)CO: O=CC([O-])CO; 68.3
[O]CC(O)C=O: O=CC(O)C[O-]; 66.1
CC(C)c1ccc(CC[O])o1: CC(C)c1ccc(CC[O-])o1; 46.9